# Isomers (computed, gas phase, 298.15 K)

## C6H7NOS (±0.8 kJ/mol)

isomer: ΔH relative to the lowest isomer listed (kJ/mol)
S/C=N/Cc1ccco1: 0.6
S/C=N\Cc1ccco1: 0.0

## C6H11N3O2 (±2 kJ/mol)

CCOc1c(N)n[nH]c1OC: 251.6
N#C[C@](N)(CCO)CC(N)=O: 71.7
NC(=O)[C@H]1CCN(N)C(=O)C1: 71.8
CC(=O)NC[C@](N)(O)CC#N: 37.5
C=C[C@H](N)C(=O)NCC(N)=O: 55.3
NC[C@H]1C(=O)NC(=O)[C@@H]1CN: 0.0
COCCCCC(=O)N=[N+]=[N-]: 277.1
CC(C)C[C@](N)(C#N)[N+](=O)[O-]: 376.7

## C5H4N4 (±1.7 kJ/mol)

c1cc2n[nH]cc2nn1: 177.4
c1ncc2[nH]cnc2n1: 0.0
c1ncc2cn[nH]c2n1: 47.6

## C8H13NO4 (±2 kJ/mol)

CC(=O)C[C@H](CC(N)=O)OC(C)=O: 0.0
C=C[C@H](CN)OC(=O)COC(C)=O: 125.2
COC(=O)CN(C=O)CCC(C)=O: 76.7

## C10H20O (±2 kJ/mol)

CC(C)[C@H]1CCC[C@@H](CO)C1: 0.0
CC(C)C[C@H](CO)C1CCC1: 99.7

## C7H8OSi (±1.7 kJ/mol)

O=Cc1ccc([SiH3])cc1: 0.0
C#CC[SiH2]c1ccco1: 182.2
[SiH3]C#CCc1ccco1: 186.1
[SiH3]C=C=Cc1ccco1: 187.5

## C15H15ClN2O4 (±1.3 kJ/mol)

C=C[C@]1(Cl)C[C@H]2C[C@@H]([N+](=O)[O-])[C@@]2(C(=O)Oc2ccccn2)C1: 6.0
C=C[C@]1(Cl)C[C@H]2C[C@H]([N+](=O)[O-])[C@@]2(C(=O)Oc2ccccn2)C1: 0.0
C=C[C@]1(Cl)C[C@H]2C[C@@H]([N+](=O)[O-])[C@]2(C(=O)Oc2ccccn2)C1: 112.6

## C12H6F3N3O4S2 (±1.4 kJ/mol)

Cc1ncc2c(C#C[C@]3(O)O[C@@]3([N+](=O)[O-])C(F)(F)F)snc2c1S: 0.0
Cc1ncc2c(C#C[C@]3(O)O[C@]3([N+](=O)[O-])C(F)(F)F)snc2c1S: 2.0